## Bonds broken and formed, computed (isolated molecules, 298.15 K, bond dissociation enthalpies in kJ/mol, machine-learned potential, ±2 kJ/mol)

CSc1cocc1C(=O)O + hydrogen peroxide, OO -> CSc1cocc1O + O=C(O)O: ΔH -254 kJ/mol
  broken: C-C in CSc1cocc1C(=O)O 477, O-O in hydrogen peroxide, OO 210
  formed: C-O in CSc1cocc1O 476, C-O in O=C(O)O 465

CSc1cocc1CN + ammonia, N -> NCN + CSc1ccoc1: ΔH 39 kJ/mol
  broken: C-C in CSc1cocc1CN 436, N-H in ammonia, N 449
  formed: C-N in NCN 342, C-H in CSc1ccoc1 504

CSc1cocc1Cc1ccccc1 + hydrogen, [H][H] -> Sc1cocc1Cc1ccccc1 + methane, C: ΔH -52 kJ/mol
  broken: S-C in CSc1cocc1Cc1ccccc1 273, H-H in hydrogen, [H][H] 435
  formed: S-H in Sc1cocc1Cc1ccccc1 322, C-H in methane, C 438